# Conformers, computed (gas phase, atoms numbered as in the SMILES, hydrogens last, ±0.004 eV)

## FCC/C=C/Br

| conformer | shape | ΔE (eV) |
| --- | --- | --- |
| 1 | F1-C2-C3-C4 63°; C2-C3-C4-C5 121° | 0.000 |
| 2 | F1-C2-C3-C4 66°; C2-C3-C4-C5 -9° | 0.029 |

## NC(=O)C1CCN(S)CC1

| conformer | shape | ΔE (eV) |
| --- | --- | --- |
| 1 | H11-N1-C2-O3 3°; N1-C2-C4-C5 121°; C6-N7-S8-H18 -65°; C2 on C4 equatorial; S8 on N7 equatorial | 0.000 |
| 2 | H11-N1-C2-O3 -1°; N1-C2-C4-C5 62°; C6-N7-S8-H18 64°; C2 on C4 equatorial; S8 on N7 equatorial | 0.043 |
| 3 | H11-N1-C2-O3 -177°; N1-C2-C4-C5 118°; C6-N7-S8-H18 66°; C2 on C4 equatorial; S8 on N7 axial | 0.060 |
| 4 | H11-N1-C2-O3 4°; N1-C2-C4-C5 118°; C6-N7-S8-H18 116°; C2 on C4 equatorial; S8 on N7 equatorial | 0.109 |
| 5 | H11-N1-C2-O3 -167°; N1-C2-C4-C5 62°; C6-N7-S8-H18 -67°; C2 on C4 axial; S8 on N7 axial | 0.116 |

## CN(C)[C@H]1C=C[C@H](CC(=O)O)C=C1

| conformer | shape | ΔE (eV) |
| --- | --- | --- |
| 1 | C1-N2-C4-C5 -56°; C6-C7-C8-C9 67°; C7-C8-C9-O10 12°; C8-C9-O11-H26 -179° | 0.000 |
| 2 | C1-N2-C4-C5 -57°; C6-C7-C8-C9 66°; C7-C8-C9-O10 15°; C8-C9-O11-H26 -178° | 0.000 |
| 3 | C1-N2-C4-C5 -57°; C6-C7-C8-C9 168°; C7-C8-C9-O10 -13°; C8-C9-O11-H26 178° | 0.001 |
| 4 | C1-N2-C4-C5 -56°; C6-C7-C8-C9 177°; C7-C8-C9-O10 125°; C8-C9-O11-H26 -180° | 0.042 |
| 5 | C1-N2-C4-C5 -55°; C6-C7-C8-C9 -63°; C7-C8-C9-O10 82°; C8-C9-O11-H26 177° | 0.074 |

## O=C(N[C@@H]1CCc2nn[nH]c21)c1cc(O)[nH]n1

| conformer | shape | ΔE (eV) |
| --- | --- | --- |
| 1 | O1-C2-N3-C4 -6°; C2-N3-C4-C5 170°; O1-C2-C12-C13 -2°; C13-C14-O15-H26 -1°; hydrogen bond N10-H···O1 2.26 Å | 0.000 |
| 2 | O1-C2-N3-C4 -2°; C2-N3-C4-C5 175°; O1-C2-C12-C13 -1°; C13-C14-O15-H26 0° | 0.022 |
| 3 | O1-C2-N3-C4 2°; C2-N3-C4-C5 174°; O1-C2-C12-C13 1°; C13-C14-O15-H26 0° | 0.023 |
| 4 | O1-C2-N3-C4 -6°; C2-N3-C4-C5 -84°; O1-C2-C12-C13 -1°; C13-C14-O15-H26 0° | 0.138 |